One bond to hydrogen stretched or pressed: computed positions (Å) and forces (eV/Å, ±0.009); atoms in the order of the SMILES, hydrogens last

molecule                                bond     relaxed length (Å)  length (Å)  force on H, away from its neighbour (eV/Å)  energy above the relaxed shape (eV)
CC#C[C@@H]1CC[C@@H]([SiH3])C1           C4–H13   1.090               1.418       -4.307                                      0.961
CS[C@@H]1C(=O)NC(=O)[C@@H]1[Si](C)(C)C  C11–H22  1.091               1.309       -3.912                                      0.524
C=C(C)c1ccc(Oc2ccccc2)cc1               C6–H23   1.081               1.296       -4.204                                      0.552
C=C/C=C\N[C@@H](C=C)OC                  C1–H12   1.079               1.295       -4.224                                      0.558
C=C/C=N/OC(=O)CB(O)O                    C1–H12   1.082               1.190       -2.794                                      0.168
CC(=O)NC[C@@H](O)CN[N+](=O)[O-]         N9–H23   1.012               0.931       4.675                                       0.174

CC#C[C@@H]1CC[C@@H]([SiH3])C1

atom  x (Å)   y (Å)   z (Å)   Fx (eV/Å)  Fy (eV/Å)  Fz (eV/Å)
C1    2.844   1.821   2.062   -0.040     -0.014     -0.006
C2    2.142   1.210   0.935   0.032      0.029      0.055
C3    1.574   0.704   -0.002  0.031      -0.153     -0.426
C4    0.852   0.088   -1.118  2.189      -0.404     -2.525
C5    -0.375  0.920   -1.524  0.145      -0.005     -0.245
C6    -1.466  0.548   -0.499  0.018      0.016      0.009
C7    -1.012  -0.793  0.142   0.062      0.040      0.023
Si8   -2.374  -2.065  0.231   -0.011     -0.015     -0.002
C9    0.201   -1.238  -0.693  0.182      -0.072     -0.224
H10   3.223   2.804   1.793   0.000      0.010      -0.004
H11   3.686   1.205   2.371   0.014      -0.010     0.003
H12   2.177   1.935   2.914   0.006      0.005      -0.004
H13   1.743   -0.091  -2.206  -2.686     0.558      3.321
H14   -0.681  0.614   -2.525  -0.003     0.008      0.027
H15   -0.164  1.986   -1.548  0.017      0.002      0.001
H16   -2.436  0.470   -0.994  0.017      0.000      -0.010
H17   -1.564  1.315   0.267   0.010      -0.003     0.000
H18   -0.658  -0.589  1.156   -0.011     -0.005     -0.007
H19   -3.511  -1.565  1.034   0.013      0.005      -0.007
H20   -2.856  -2.343  -1.141  0.000      0.004      0.002
H21   -1.898  -3.331  0.829   0.007      0.001      -0.003
H22   0.879   -1.886  -0.142  0.012      0.003      0.003
H23   -0.117  -1.766  -1.597  -0.007     -0.001     0.019

CS[C@@H]1C(=O)NC(=O)[C@@H]1[Si](C)(C)C

atom  x (Å)   y (Å)   z (Å)   Fx (eV/Å)  Fy (eV/Å)  Fz (eV/Å)
C1    0.355   -3.683  0.052   -0.006     -0.009     -0.025
S2    -0.138  -2.030  -0.469  0.003      -0.003     0.000
C3    0.252   -1.092  1.041   -0.025     0.023      0.000
C4    -0.767  -1.500  2.094   0.005      -0.048     0.032
O5    -0.800  -2.523  2.733   -0.002     0.040      -0.027
N6    -1.697  -0.482  2.162   -0.020     -0.003     0.014
C7    -1.349  0.656   1.452   0.023      -0.005     -0.005
O8    -2.030  1.649   1.379   -0.017     0.008      0.001
C9    0.023   0.417   0.852   0.010      -0.014     0.009
Si10  0.298   1.320   -0.811  0.088      0.066      0.177
C11   1.952   0.782   -1.488  2.396      0.538      2.277
C12   -1.091  0.984   -2.005  0.028      -0.001     -0.045
C13   0.354   3.135   -0.395  -0.012     -0.002     -0.010
H14   1.417   -3.706  0.286   0.008      0.001      0.004
H15   0.160   -4.336  -0.796  0.002      0.009      0.014
H16   -0.225  -4.007  0.911   -0.002     0.000      0.003
H17   1.260   -1.345  1.361   0.013      0.001      -0.002
H18   -2.541  -0.546  2.709   0.012      -0.001     -0.012
H19   0.712   0.937   1.531   -0.008     -0.001     -0.020
H20   2.195   1.363   -2.380  0.170      0.040      0.110
H21   1.952   -0.273  -1.757  0.164      -0.010     0.125
H22   2.905   0.986   -0.614  -2.834     -0.612     -2.626
H23   -0.961  1.601   -2.897  -0.011     -0.013     0.012
H24   -1.129  -0.059  -2.317  -0.007     -0.002     -0.006
H25   -2.050  1.246   -1.555  0.019      0.002      0.008
H26   1.159   3.357   0.308   0.003      -0.007     -0.002
H27   -0.587  3.454   0.053   0.001      0.002      -0.005
H28   0.528   3.728   -1.295  -0.003     -0.002     -0.001

C=C(C)c1ccc(Oc2ccccc2)cc1

atom  x (Å)   y (Å)   z (Å)   Fx (eV/Å)  Fy (eV/Å)  Fz (eV/Å)
C1    0.847   -2.348  3.573   -0.044     -0.002     -0.028
C2    1.611   -1.372  3.068   0.004      0.002      -0.005
C3    2.935   -1.033  3.693   0.016      -0.013     0.030
C4    1.201   -0.599  1.874   0.051      0.047      -0.043
C5    -0.149  -0.418  1.554   -0.273     -0.003     0.006
C6    -0.542  0.292   0.430   -3.629     0.466      -0.712
C7    0.427   0.841   -0.404  -0.228     0.081      -0.109
O8    0.109   1.613   -1.496  0.008      -0.005     -0.010
C9    -0.984  1.256   -2.254  0.019      -0.013     -0.009
C10   -1.788  2.284   -2.727  0.018      0.023      0.018
C11   -2.865  1.982   -3.551  -0.032     -0.013     -0.023
C12   -3.140  0.663   -3.897  -0.003     0.027      -0.005
C13   -2.322  -0.356  -3.421  0.013      0.016      0.010
C14   -1.237  -0.067  -2.601  0.006      -0.014     -0.020
C15   1.773   0.698   -0.101  -0.018     -0.036     0.048
C16   2.150   -0.008  1.035   -0.011     -0.003     -0.009
H17   1.152   -2.886  4.458   0.012      -0.014     0.022
H18   -0.085  -2.642  3.111   0.016      0.006      0.008
H19   3.072   -1.586  4.620   -0.010     0.013      -0.025
H20   3.006   0.034   3.907   0.000      0.003      -0.002
H21   3.762   -1.285  3.029   -0.002     -0.001     -0.002
H22   -0.909  -0.813  2.213   0.024      0.000      -0.003
H23   -1.798  0.464   0.162   4.080      -0.544     0.853
H24   -1.558  3.301   -2.445  -0.005     -0.015     0.001
H25   -3.494  2.781   -3.919  0.007      -0.009     0.001
H26   -3.981  0.433   -4.535  0.003      -0.002     0.002
H27   -2.522  -1.382  -3.693  0.000      -0.008     0.001
H28   -0.595  -0.854  -2.232  -0.012     0.012      0.000
H29   2.510   1.144   -0.753  -0.023     -0.004     0.001
H30   3.203   -0.110  1.255   0.013      0.001      0.003

C=C/C=C\N[C@@H](C=C)OC

atom  x (Å)   y (Å)   z (Å)   Fx (eV/Å)  Fy (eV/Å)  Fz (eV/Å)
C1    -2.797  -1.854  -2.457  0.556      -1.541     -3.448
C2    -1.837  -1.113  -1.884  0.135      -0.073     -0.253
C3    -1.954  -0.493  -0.581  -0.102     -0.024     0.036
C4    -1.010  0.265   0.010   0.024      0.007      -0.003
N5    0.214   0.625   -0.536  0.002      0.001      -0.006
C6    1.301   0.921   0.369   -0.006     -0.005     0.014
C7    1.002   2.164   1.155   -0.002     0.019      0.023
C8    1.070   2.257   2.480   -0.006     -0.015     -0.041
O9    1.599   -0.117  1.274   0.000      0.004      0.009
C10   1.977   -1.315  0.630   -0.024     0.006      -0.027
H11   -3.742  -2.026  -1.960  -0.050     -0.099     -0.146
H12   -2.630  -2.386  -3.626  -0.549     1.733      3.813
H13   -0.914  -0.970  -2.437  -0.017     0.003      0.019
H14   -2.878  -0.644  -0.039  0.013      0.007      -0.001
H15   -1.185  0.680   0.993   -0.005     -0.012     -0.019
H16   0.489   0.108   -1.353  -0.010     -0.008     -0.003
H17   2.175   1.101   -0.271  0.009      -0.002     -0.007
H18   0.716   3.015   0.550   0.003      -0.002     0.003
H19   1.350   1.408   3.084   0.001      0.002      0.004
H20   0.842   3.189   2.976   0.003      0.004      0.012
H21   2.303   -2.001  1.404   0.003      -0.010     0.011
H22   2.803   -1.143  -0.068  0.003      -0.001     0.000
H23   1.137   -1.761  0.090   0.023      0.005      0.008

C=C/C=N/OC(=O)CB(O)O

atom  x (Å)   y (Å)   z (Å)   Fx (eV/Å)  Fy (eV/Å)  Fz (eV/Å)
C1    3.106   1.942   1.416   -0.356     0.356      2.540
C2    2.251   1.196   0.710   -0.042     0.003      0.147
C3    1.103   0.558   1.324   -0.013     -0.008     0.005
N4    0.316   -0.133  0.589   0.009      0.001      -0.006
O5    -0.734  -0.643  1.375   0.001      -0.003     0.012
C6    -1.622  -1.408  0.656   0.016      0.006      -0.031
O7    -2.640  -1.714  1.211   -0.015     -0.003     0.013
C8    -1.271  -1.733  -0.759  -0.030     0.005      0.004
B9    -1.477  -0.476  -1.705  -0.017     0.001      0.004
O10   -0.681  -0.355  -2.797  0.006      0.007      -0.020
O11   -2.450  0.457   -1.499  -0.010     -0.019     0.014
H12   2.954   2.111   2.584   0.356      -0.403     -2.742
H13   3.957   2.414   0.949   0.020      0.031      0.086
H14   2.381   1.038   -0.352  0.021      0.015      -0.012
H15   0.918   0.670   2.390   0.010      0.006      -0.017
H16   -0.244  -2.072  -0.850  0.020      -0.004     0.000
H17   -1.949  -2.530  -1.065  0.008      0.006      0.007
H18   -0.920  0.410   -3.326  -0.001     -0.008     0.012
H19   -3.011  0.283   -0.740  0.018      0.007      -0.016

CC(=O)NC[C@@H](O)CN[N+](=O)[O-]

atom  x (Å)   y (Å)   z (Å)   Fx (eV/Å)  Fy (eV/Å)  Fz (eV/Å)
C1    1.036   1.777   2.107   -0.006     -0.012     0.000
C2    1.331   0.791   1.012   -0.015     0.041      0.017
O3    2.157   -0.107  1.151   0.029      -0.034     -0.002
N4    0.620   0.928   -0.129  -0.043     0.053      0.003
C5    0.876   0.101   -1.293  -0.009     -0.021     0.013
C6    0.272   -1.300  -1.256  0.005      -0.015     -0.002
O7    0.693   -2.043  -0.132  0.003      0.028      -0.007
C8    -1.254  -1.374  -1.287  -0.034     0.041      -0.035
N9    -1.874  -1.035  -0.016  -1.822     2.001      -3.644
N10   -2.102  0.284   0.262   -0.062     0.018      -0.089
O11   -2.171  0.585   1.443   0.015      -0.026     -0.013
O12   -2.253  1.053   -0.679  0.005      0.011      0.022
H13   0.555   1.243   2.924   0.004      0.004      -0.006
H14   1.976   2.180   2.473   -0.001     0.000      -0.003
H15   0.383   2.585   1.785   0.002      -0.002     0.002
H16   -0.055  1.670   -0.199  0.030      -0.033     0.001
H17   0.499   0.627   -2.168  -0.006     0.008      -0.014
H18   1.957   -0.005  -1.396  0.010      -0.004     0.000
H19   0.618   -1.792  -2.174  0.000      0.002      -0.006
H20   1.399   -1.551  0.321   -0.011     -0.014     0.001
H21   -1.537  -2.407  -1.481  0.000      -0.009     -0.006
H22   -1.683  -0.746  -2.061  0.005      -0.021     0.004
H23   -1.480  -1.428  0.730   1.902      -2.014     3.767